# Proton affinities (computed, isolated molecules, 298.15 K, ±0.02 eV)

## CN(C)C=CC1CCC1

ion formed: atom, proton affinity (eV)
C[NH+](C)C=CC1CCC1: N, 9.750

## CN(C)C=CC1CO1

C[NH+](C)C=CC1CO1: N, 9.528

## CN(C)C=CC=O

CN(C)C=CC=[OH+]: O, 9.878
C[NH+](C)C=CC=O: N, 9.326